Proton affinities, calculated (gas phase, 298.15 K, ±2 kJ/mol)

NC(=O)CC=CC(=O)CC(=O)O:

ion formed,atom,proton affinity (kJ/mol)
NC(=[OH+])CC=CC(=O)CC(=O)O,O,931

NC(=O)CC=CC(=O)CC(F)(F)F:

ion formed,atom,proton affinity (kJ/mol)
NC(=[OH+])CC=CC(=O)CC(F)(F)F,O,882
NC(=O)CC=CC(=[OH+])CC(F)(F)F,O,833

NC(=O)CC=CC(=O)CC1CC1:

ion formed,atom,proton affinity (kJ/mol)
NC(=[OH+])CC=CC(=O)CC1CC1,O,906